# Computed reaction enthalpies from bond strengths (gas phase, 298.15 K, bond dissociation enthalpies in kcal/mol, from a machine-learned potential, ±0.5 kcal/mol)

C=CCCCCCS + N -> C=CCCCN + CCS; broken C-C in C=CCCCCCS 88.3, N-H in N 107.2; formed C-N in C=CCCCN 85.6, C-H in CCS 100.6; ΔH 195.5 - 186.2 = 9.3 kcal/mol